## Computed enthalpies of homolysis (gas phase, 298.15 K, some bonds left out, from a machine-learned potential, ±0.5 kcal/mol)

### C[Si](C)(C)COC(=S)CN

| bond | radicals formed | enthalpy of homolysis (kcal/mol) |
| --- | --- | --- |
| C-Si | [CH3] + C[Si](C)COC(=S)CN | 93.2 |
| C-Si | C[Si](C)C + [CH2]OC(=S)CN | 87.4 |
| C-O | [CH2][Si](C)(C)C + NCC([O])=S | 58.3 |
| C-O | C[Si](C)(C)C[O] + NC[C]=S | 85.2 |
| C-C | C[Si](C)(C)CO[C]=S + [CH2]N | 81.5 |
| C-N | [CH2]C(=S)OC[Si](C)(C)C + [NH2] | 74.9 |
| C-H | [CH2][Si](C)(C)COC(=S)CN + [H] | 99.6 |
| C-H | C[Si](C)(C)[CH]OC(=S)CN + [H] | 93.6 |
| C-H | C[Si](C)(C)COC(=S)[CH]N + [H] | 73.7 |
| N-H | C[Si](C)(C)COC(=S)C[NH] + [H] | 100.9 |

### C#Cc1ccc(O)o1

| bond | radicals formed | enthalpy of homolysis (kcal/mol) |
| --- | --- | --- |
| C-O | C#Cc1cc[c]o1 + [OH] | 118.6 |
| C-H | [C]#Cc1ccc(O)o1 + [H] | 120.2 |
| C-H | C#Cc1[c]cc(O)o1 + [H] | 120.2 |
| C-H | C#Cc1c[c]c(O)o1 + [H] | 121.9 |
| O-H | C#Cc1ccc([O])o1 + [H] | 66.1 |

### O=C1OCCC1c1ccccc1

| bond | radicals formed | enthalpy of homolysis (kcal/mol) |
| --- | --- | --- |
| C-C | O=C1[CH]CCO1 + [c]1ccccc1 | 96.8 |
| C-H | O=C1O[CH]CC1c1ccccc1 + [H] | 97.2 |
| C-H | O=C1OC[CH]C1c1ccccc1 + [H] | 99.2 |
| C-H | O=C1OCC[C]1c1ccccc1 + [H] | 81.9 |
| C-H | O=C1OCCC1c1[c]cccc1 + [H] | 112.0 |
| C-H | O=C1OCCC1c1c[c]ccc1 + [H] | 112.8 |
| C-H | O=C1OCCC1c1cc[c]cc1 + [H] | 113.0 |

### C#Cc1c(SC)cccc1N(C)C

| bond | radicals formed | enthalpy of homolysis (kcal/mol) |
| --- | --- | --- |
| C-C | [C]#C + CSc1[c]c(N(C)C)ccc1 | 136.6 |
| C-S | C#Cc1[c]cccc1N(C)C + C[S] | 87.2 |
| C-S | C#Cc1c([S])cccc1N(C)C + [CH3] | 68.9 |
| C-N | C#Cc1[c]cccc1SC + C[N]C | 94.6 |
| C-N | C#Cc1c([N]C)cccc1SC + [CH3] | 70.1 |
| C-H | [C]#Cc1c(SC)cccc1N(C)C + [H] | 123.5 |
| C-H | C#Cc1c(S[CH2])cccc1N(C)C + [H] | 94.3 |
| C-H | C#Cc1c(SC)[c]ccc1N(C)C + [H] | 112.6 |
| C-H | C#Cc1c(SC)c[c]cc1N(C)C + [H] | 112.0 |
| C-H | C#Cc1c(N(C)C)[c]ccc1SC + [H] | 112.8 |
| C-H | C#Cc1c(SC)cccc1N([CH2])C + [H] | 92.4 |

### CC(=O)c1nnns1

| bond | radicals formed | enthalpy of homolysis (kcal/mol) |
| --- | --- | --- |
| C-C | [CH3] + O=[C]c1nnns1 | 90.8 |
| C-C | C[C]=O + [c]1nnns1 | 99.4 |
| C-H | [CH2]C(=O)c1nnns1 + [H] | 95.6 |